Computed conformers (gas phase, atoms numbered as in the SMILES, hydrogens last, ±0.4 kJ/mol)

CCCNS(=O)(=O)c1cccc(C(C)C)c1:

conformer: shape, ΔE (kJ/mol)
1: C1-C2-C3-N4 179°; C2-C3-N4-S5 170°; C3-N4-S5-O6 175°; N4-S5-C8-C9 88°; C11-C12-C13-C14 117°, 0.00
2: C1-C2-C3-N4 62°; C2-C3-N4-S5 165°; C3-N4-S5-O6 175°; N4-S5-C8-C9 86°; C11-C12-C13-C14 -119°, 0.72
3: C1-C2-C3-N4 -179°; C2-C3-N4-S5 -169°; C3-N4-S5-O6 53°; N4-S5-C8-C9 91°; C11-C12-C13-C14 119°, 0.78
4: C1-C2-C3-N4 -179°; C2-C3-N4-S5 -169°; C3-N4-S5-O6 -175°; N4-S5-C8-C9 93°; C11-C12-C13-C14 65°, 1.25
5: C1-C2-C3-N4 62°; C2-C3-N4-S5 165°; C3-N4-S5-O6 -54°; N4-S5-C8-C9 -93°; C11-C12-C13-C14 -120°, 1.33

CCCNS(=O)(=O)c1cccc(C(F)(F)F)c1:

1: C1-C2-C3-N4 -65°; C2-C3-N4-S5 160°; C3-N4-S5-O6 -50°; N4-S5-C8-C9 91°; C11-C12-C13-F14 -26°, 0.00
2: C1-C2-C3-N4 -65°; C2-C3-N4-S5 161°; C3-N4-S5-O6 177°; N4-S5-C8-C9 -92°; C11-C12-C13-F14 29°, 0.31
3: C1-C2-C3-N4 -65°; C2-C3-N4-S5 156°; C3-N4-S5-O6 30°; N4-S5-C8-C9 112°; C11-C12-C13-F14 -38°, 2.77
4: C1-C2-C3-N4 64°; C2-C3-N4-S5 -157°; C3-N4-S5-O6 -31°; N4-S5-C8-C9 -119°; C11-C12-C13-F14 -113°, 3.00
5: C1-C2-C3-N4 -179°; C2-C3-N4-S5 -175°; C3-N4-S5-O6 -162°; N4-S5-C8-C9 -114°; C11-C12-C13-F14 168°, 3.49

CCCNS(=O)(=O)c1cccc(CC)c1:

1: C1-C2-C3-N4 179°; C2-C3-N4-S5 169°; C3-N4-S5-O6 175°; N4-S5-C8-C9 88°; C11-C12-C13-C14 -94°, 0.00
2: C1-C2-C3-N4 65°; C2-C3-N4-S5 -163°; C3-N4-S5-O6 -176°; N4-S5-C8-C9 -87°; C11-C12-C13-C14 -91°, 0.26
3: C1-C2-C3-N4 -179°; C2-C3-N4-S5 -169°; C3-N4-S5-O6 53°; N4-S5-C8-C9 91°; C11-C12-C13-C14 92°, 0.31
4: C1-C2-C3-N4 65°; C2-C3-N4-S5 -163°; C3-N4-S5-O6 -176°; N4-S5-C8-C9 91°; C11-C12-C13-C14 -86°, 0.66
5: C1-C2-C3-N4 65°; C2-C3-N4-S5 -153°; C3-N4-S5-O6 -166°; N4-S5-C8-C9 -111°; C11-C12-C13-C14 92°, 2.85

CCCNS(=O)(=O)c1cccc(O)c1:

1: C1-C2-C3-N4 -179°; C2-C3-N4-S5 -167°; C3-N4-S5-O6 -176°; N4-S5-C8-C9 87°; C11-C12-O13-H26 177°, 0.00
2: C1-C2-C3-N4 65°; C2-C3-N4-S5 -160°; C3-N4-S5-O6 -176°; N4-S5-C8-C9 88°; C11-C12-O13-H26 178°, 0.09
3: C1-C2-C3-N4 -62°; C2-C3-N4-S5 -164°; C3-N4-S5-O6 -175°; N4-S5-C8-C9 -82°; C11-C12-O13-H26 -178°, 0.49
4: C1-C2-C3-N4 62°; C2-C3-N4-S5 163°; C3-N4-S5-O6 176°; N4-S5-C8-C9 -88°; C11-C12-O13-H26 -178°, 0.58
5: C1-C2-C3-N4 65°; C2-C3-N4-S5 -155°; C3-N4-S5-O6 -30°; N4-S5-C8-C9 70°; C11-C12-O13-H26 178°, 3.69

CCCNS(=O)(=O)c1cccc(S(C)(=O)=O)c1:

1: C1-C2-C3-N4 -179°; C2-C3-N4-S5 -166°; C3-N4-S5-O6 50°; N4-S5-C8-C9 -95°; C11-C12-S13-C14 -96°, 0.00
2: C1-C2-C3-N4 -64°; C2-C3-N4-S5 162°; C3-N4-S5-O6 176°; N4-S5-C8-C9 -97°; C11-C12-S13-C14 -95°, 0.79
3: C1-C2-C3-N4 65°; C2-C3-N4-S5 -157°; C3-N4-S5-O6 -165°; N4-S5-C8-C9 -121°; C11-C12-S13-C14 -96°, 2.93
4: C1-C2-C3-N4 -65°; C2-C3-N4-S5 159°; C3-N4-S5-O6 29°; N4-S5-C8-C9 -78°; C11-C12-S13-C14 -98°, 3.73
5: C1-C2-C3-N4 -179°; C2-C3-N4-S5 -85°; C3-N4-S5-O6 158°; N4-S5-C8-C9 -82°; C11-C12-S13-C14 -94°, 3.78

CCCNS(=O)(=O)c1cccc([N+](=O)[O-])c1:

1: C1-C2-C3-N4 179°; C2-C3-N4-S5 164°; C3-N4-S5-O6 -51°; N4-S5-C8-C9 93°; C11-C12-N13-O14 0°, 0.00
2: C1-C2-C3-N4 65°; C2-C3-N4-S5 -159°; C3-N4-S5-O6 49°; N4-S5-C8-C9 -94°; C11-C12-N13-O14 179°, 0.03
3: C1-C2-C3-N4 -179°; C2-C3-N4-S5 -167°; C3-N4-S5-O6 52°; N4-S5-C8-C9 95°; C11-C12-N13-O14 0°, 0.29
4: C1-C2-C3-N4 65°; C2-C3-N4-S5 -160°; C3-N4-S5-O6 51°; N4-S5-C8-C9 93°; C11-C12-N13-O14 -180°, 0.38
5: C1-C2-C3-N4 64°; C2-C3-N4-S5 -156°; C3-N4-S5-O6 -163°; N4-S5-C8-C9 -118°; C11-C12-N13-O14 -3°, 2.37